Conformers of CN[C@H]1CN([C@H](C)c2nnco2)CN[C@@H]1P(C)C (calculated, isolated molecules, atoms numbered as in the SMILES, hydrogens last, from a machine-learned potential, ±0.4 kJ/mol)

| conformer | shape | relative energy (kJ/mol) |
| --- | --- | --- |
| 1 | C1-N2-C3-C4 177°; C4-N5-C6-C7 66°; N5-C6-C8-N9 -99°; N14-C15-P16-C17 169°; N2 on C3 axial; C6 on N5 equatorial; P16 on C15 axial | 0.0 |
| 2 | C1-N2-C3-C4 67°; C4-N5-C6-C7 -164°; N5-C6-C8-N9 -90°; N14-C15-P16-C17 -94°; N2 on C3 equatorial; C6 on N5 equatorial; P16 on C15 equatorial | 11.4 |
| 3 | C1-N2-C3-C4 68°; C4-N5-C6-C7 -58°; N5-C6-C8-N9 -121°; N14-C15-P16-C17 -95°; N2 on C3 equatorial; C6 on N5 equatorial; P16 on C15 equatorial | 14.5 |
| 4 | C1-N2-C3-C4 66°; C4-N5-C6-C7 -172°; N5-C6-C8-N9 21°; N14-C15-P16-C17 -94°; N2 on C3 equatorial; C6 on N5 equatorial; P16 on C15 equatorial | 16.5 |
| 5 | C1-N2-C3-C4 -55°; C4-N5-C6-C7 -56°; N5-C6-C8-N9 -119°; N14-C15-P16-C17 -90°; N2 on C3 equatorial; C6 on N5 equatorial; P16 on C15 equatorial | 20.3 |